Geometry, computed (isolated molecules, Å, at the energy minimum):

CP(C)c1ccc(F)c(P(C)C)c1, C10H15FP2:

28
C10H15FP2
H 1.5876 -2.2129 -0.5020
H 1.2797 -3.9293 -0.8187
C 0.7936 3.4272 -1.0263
H 2.3719 1.1383 -0.1637
H 2.9510 2.4931 0.8229
H 0.7746 -0.3644 0.5535
C 0.8596 -2.9262 -0.8901
C -1.1369 -1.1036 -0.0749
H 0.6754 -2.7094 -1.9411
H -0.1277 3.9242 -1.3207
C -0.5493 1.2629 0.1464
C -2.4193 -0.7434 -0.4855
H 1.0758 2.7031 -1.7905
C -0.2221 -0.0909 0.2342
H -3.1360 -1.5151 -0.7321
H 0.3400 -3.9772 1.9027
H 1.5763 4.1808 -0.9397
C -2.7858 0.5959 -0.5804
F -2.2139 2.8506 -0.3439
C -1.8504 1.5563 -0.2588
H -0.8919 -2.8376 2.4493
H 0.6984 -2.2406 1.9361
H 2.1984 1.1127 1.6087
P 0.5675 2.6349 0.6180
H -3.7741 0.8978 -0.8942
C 2.1675 1.7427 0.7210
P -0.7332 -2.8870 0.0277
C -0.0767 -2.9829 1.7422

Rotational constants (GHz): 0.948, 0.392, 0.311

Cc1ccc(CC(=O)N(C)CC(F)(F)F)cc1, C12H14F3NO:

31
C12H14F3NO
C 0.2105 2.3724 2.3955
H 2.3573 0.3375 0.8184
C -0.8106 -2.3751 -1.6981
O -0.0622 3.2209 -0.1377
F -1.6522 2.3864 3.8137
F -0.8172 0.4570 3.3329
H -2.6104 -1.2901 -1.2698
H 2.0091 0.5342 2.5321
H 0.9069 -0.3996 1.5094
H 1.0025 2.0777 -2.0117
H -2.4290 -3.7444 -1.3471
H -0.0537 3.3819 2.0936
C 1.5605 0.4717 1.5427
H 2.2873 -0.9791 -1.7404
H 1.1596 -3.1413 -2.0594
C 0.5726 -2.2626 -1.8244
C -1.5357 -1.2264 -1.3822
C -1.0614 1.6829 2.8426
H -0.8693 -4.5235 -1.6215
N 0.8431 1.7098 1.2848
H -1.4874 0.8738 -0.9532
H 0.8813 2.4030 3.2535
C -0.9026 -0.0025 -1.2038
C 0.5991 2.2105 0.0308
C 1.1652 1.4392 -1.1456
C 0.4813 0.1051 -1.3347
C -1.5038 -3.6900 -1.9178
C 1.2102 -1.0401 -1.6438
H 2.2404 1.2952 -1.0361
H -1.7558 -3.8240 -2.9705
F -1.9353 1.5395 1.8479

Rotational constants (GHz): 0.754, 0.288, 0.249

N[C@H](O)/C=C/c1ccc(C(F)(F)F)cc1, C10H10F3NO:

25
C10H10F3NO
C 0.5104 -2.6535 -1.3103
H -0.0501 5.0465 1.9627
C 0.9473 -3.8829 -2.0465
H -0.8108 2.4687 3.0236
C -0.2389 -0.3263 0.0477
H 0.2423 2.3779 -0.3714
H -1.3337 0.6817 1.6272
C -0.3703 2.1309 0.4866
F 0.2104 -4.9520 -1.7353
H 1.2055 0.6530 -1.2187
C 1.1013 -1.4331 -1.6367
C -0.6772 0.8651 0.7843
C -0.8499 3.3162 1.2779
N 0.2374 4.2533 1.4060
F 0.8682 -3.7171 -3.3740
O -1.4642 2.9447 2.5026
F 2.2246 -4.1919 -1.7771
C -0.8119 -1.5588 0.3643
H 1.0362 3.8234 1.8549
H -0.9024 -3.6640 -0.0560
C -0.4456 -2.7191 -0.3086
H -1.5605 -1.6082 1.1438
C 0.7313 -0.2836 -0.9625
H -1.6491 3.8183 0.7308
H 1.8498 -1.3892 -2.4154

Rotational constants (GHz): 2.048, 0.197, 0.187

C#C[C@H](N)NC(=O)c1ccccc1, C10H10N2O:

23
C10H10N2O
H 2.2715 0.5832 -1.8054
H 1.5233 1.5224 -3.9849
C -0.8020 -1.1738 3.3036
C -1.4855 0.6495 -2.6950
O 1.9800 -0.7697 0.2703
C 0.7992 1.1360 -3.2821
H 0.9430 0.7886 3.3420
N -0.0627 -0.4825 1.1713
H -0.8854 1.5505 -4.5473
C 0.2943 0.1281 -1.1510
H -2.5371 0.6450 -2.9436
H -1.7931 -0.2800 -0.7947
H 0.8853 -1.9201 2.2983
C 0.8179 -0.4118 0.1404
H -2.6775 -1.4397 4.5460
C 0.3906 -0.9662 2.4759
H 2.1524 -0.0109 2.5659
C 1.2239 0.6196 -2.0658
C -1.0625 0.1386 -1.4735
H -0.9567 -0.0302 1.1086
C -1.8047 -1.3066 3.9565
N 1.3420 -0.1232 3.1621
C -0.5561 1.1534 -3.5977

Rotational constants (GHz): 1.879, 0.412, 0.349

OB(O)/C=C/[C@H](O)OC(F)(F)F, C4H6BF3O4:

18
C4H6BF3O4
H 0.2523 1.2601 1.5770
C -0.5396 0.5684 1.3110
F 0.9722 -0.4728 -4.0051
F 1.3703 -2.0967 -2.6496
F 2.6394 -0.3693 -2.6366
O -2.1766 1.4118 3.1073
H 2.6150 0.6666 -0.5934
H 1.4512 -1.2302 -0.4039
H -3.6109 -0.3121 2.3035
C 0.9438 -0.2690 -0.5203
H -1.0730 -0.9538 -0.0451
H -1.4790 2.0447 3.2745
B -1.8863 0.5385 2.0972
O -2.8198 -0.3936 1.7671
O 0.5403 -0.1679 -1.9105
C 1.3582 -0.7652 -2.7805
C -0.3208 -0.2434 0.2739
O 1.7634 0.7839 -0.1666

Rotational constants (GHz): 2.284, 0.347, 0.322

CC(C)[C@H](Cl)CCCF, C7H14ClF:

23
C7H14ClF
H 0.4384 -0.6998 -3.2302
C -0.0751 0.5652 -1.5540
C 0.6478 0.3063 -2.8691
H 1.7316 -0.3919 2.0353
H 1.7275 0.4067 -2.7548
H 0.3188 1.0149 -3.6281
C 0.1374 -0.2544 3.4364
C -0.0801 0.0253 0.9459
H 1.5784 -0.1549 -0.4003
C 0.6712 -0.6493 2.0836
Cl 0.2747 -2.0466 -0.7725
H -0.0372 1.1090 1.0805
H 0.5966 -1.7341 1.9903
H -1.1317 -0.2651 0.9736
H -0.9266 -0.4754 3.5278
H 0.6782 -0.7506 4.2407
C -1.5815 0.4185 -1.7243
H 0.1374 1.5954 -1.2468
H -2.1249 0.6779 -0.8173
H -1.9286 1.0769 -2.5196
F 0.2886 1.1176 3.6226
C 0.4962 -0.2865 -0.4225
H -1.8373 -0.6050 -1.9971

Rotational constants (GHz): 2.128, 0.642, 0.557